Geometry and vibrations of CC[P@@](C)c1cc([C@H](O)c2cnc(/C=N/O)c(S)n2)cs1, C13H16N3O2PS2, computed (isolated molecules, Å, at the energy minimum):

Harmonic vibrations (cm^-1): 9, 12, 17, 37, 59, 72, 84, 117, 128, 136, 152, 170, 189, 193, 197, 215, 240, 246, 280, 301, 303, 326, 331, 361, 376, 404, 424, 436, 447, 456, 478, 508, 526, 547, 581, 640, 660, 667, 671, 716, 720, 750, 759, 780, 808, 850, 876, 883, 890, 902, 930, 950, 976, 979, 993, 997, 1008, 1023, 1031, 1059, 1106, 1151, 1174, 1186, 1207, 1261, 1268, 1270, 1278, 1282, 1296, 1324, 1328, 1371, 1402, 1415, 1423, 1439, 1462, 1469, 1472, 1476, 1483, 1508, 1512, 1570, 1586, 1591, 1675, 2627, 2982, 3026, 3030, 3039, 3081, 3114, 3116, 3118, 3132, 3149, 3191, 3211, 3231, 3699, 3834
Zero-point energy: 173.6 kcal/mol
Entropy at 298.15 K (vibrations below 60 cm^-1 counted as 60): 657.3 J/(mol K)
Rotational constants (GHz): 0.410, 0.101, 0.092

37
CC[P@@](C)c1cc([C@H](O)c2cnc(/C=N/O)c(S)n2)cs1
C -1.4571 3.6461 3.8887
C -0.6813 3.0575 2.7144
P -1.7267 2.9400 1.1975
C -1.8197 4.7218 0.7492
C -0.4959 2.3653 -0.0021
C -0.6374 1.2646 -0.8068
C 0.4762 1.0396 -1.6653
C 0.5769 -0.1210 -2.6129
O -0.5671 -0.1836 -3.4268
C 0.7677 -1.4252 -1.8564
C 1.6954 -1.5692 -0.8242
N 1.8616 -2.7289 -0.2089
C 1.1071 -3.7737 -0.5874
C 1.4041 -4.9780 0.1878
N 0.8090 -6.0989 0.0321
O 1.3166 -7.0435 0.9202
C 0.1609 -3.6250 -1.6228
S -0.9131 -4.8528 -2.2433
N 0.0181 -2.4468 -2.2410
C 1.4493 1.9837 -1.4977
S 1.0245 3.1324 -0.3035
H -2.3592 3.0685 4.0894
H -1.7567 4.6748 3.6903
H -0.8499 3.6489 4.7927
H 0.2144 3.6486 2.5077
H -0.3531 2.0431 2.9476
H -0.8452 5.2108 0.7840
H -2.2273 4.8130 -0.2563
H -2.4970 5.2285 1.4357
H -1.5223 0.6448 -0.7979
H 1.4702 0.0228 -3.2344
H -0.8151 -1.1175 -3.4754
H 2.2988 -0.7355 -0.4919
H 2.1841 -4.8663 0.9348
H 0.8005 -7.8285 0.7216
H -0.4971 -5.8221 -1.4124
H 2.3860 2.0618 -2.0267